Distorted molecules: calculated positions (Å), relaxed positions (Å), forces (meV/Å, ±9) and work on the way back, half of force times distance (meV); atoms in the order of the SMILES, hydrogens last

CC(C)(C)[C@H]1C(=O)NC(=O)[C@H]1[SiH3]

atom  x (Å)   y (Å)   z (Å)   x0 (Å)  y0 (Å)  z0 (Å)  Fx (meV/Å)  Fy (meV/Å)  Fz (meV/Å)  work (meV)
C1    0.657   1.776   -1.107  0.571   1.772   -1.093  -4024       92          -78         172
C2    0.396   1.085   0.209   0.419   1.094   0.269   1942        584         1764        78
C3    -0.931  1.375   0.833   -0.956  1.397   0.863   -515        2214        -1319       11
C4    1.451   1.648   1.252   1.491   1.666   1.202   2039        1705        -6651       222
C5    0.671   -0.380  0.066   0.673   -0.414  0.098   67          -1663       -264        24
C6    0.513   -1.254  1.286   0.497   -1.277  1.345   216         -632        5439        166
O7    0.651   -0.945  2.537   0.609   -0.973  2.506   -551        -969        -4989       102
N8    0.258   -2.581  0.891   0.226   -2.560  0.900   314         4045        -1935       29
C9    0.042   -2.683  -0.517  0.005   -2.656  -0.463  2153        11724       7933        333
O10   -0.117  -3.621  -1.033  -0.165  -3.688  -1.064  -2052       -12330      -7405       577
C11   -0.005  -1.240  -1.020  -0.049  -1.240  -0.999  -566        -429        403         17
Si12  -1.809  -1.038  -1.394  -1.887  -0.988  -1.424  -1833       2820        -1146       159
H13   1.588   1.563   -1.501  1.562   1.580   -1.510  2033        -34         -640        -24
H14   -0.117  1.395   -1.829  -0.174  1.435   -1.811  770         335         353         -12
H15   0.393   2.835   -0.996  0.460   2.851   -0.980  672         -100        -142        21
H16   -1.034  0.901   1.752   -1.083  0.908   1.828   -102        -830        1655        62
H17   -0.998  2.485   1.003   -1.053  2.472   1.015   -63         -989        -123        7
H18   -1.768  1.105   0.213   -1.772  1.093   0.209   -393        -64         -309        2
H19   1.418   1.255   2.147   1.430   1.227   2.193   -294        -2067       4475        130
H20   2.516   1.539   0.786   2.490   1.484   0.801   -1627       -264        916         35
H21   1.366   2.722   1.258   1.358   2.746   1.288   -426        459         322         12
H22   1.724   -0.540  -0.137  1.745   -0.510  -0.123  595         391         -74         12
H23   0.262   -3.332  1.488   0.185   -3.355  1.518   8           -1828       1653        46
H24   0.451   -1.266  -1.986  0.482   -1.213  -1.952  598         353         -641        8
H25   -2.213  -1.965  -2.448  -2.227  -2.024  -2.411  85          -368        1           10
H26   -2.728  -1.106  -0.229  -2.700  -1.166  -0.207  343         -264        -27         12
H27   -2.159  0.442   -2.043  -2.142  0.342   -2.002  612         -1893       831         117

Sum of the work: 2329 meV. Energy above the relaxed shape: 2234 meV

CO[C@H](O)C(=O)C[SiH3]

atom  x (Å)   y (Å)   z (Å)   x0 (Å)  y0 (Å)  z0 (Å)  Fx (meV/Å)  Fy (meV/Å)  Fz (meV/Å)  work (meV)
C1    2.089   -0.665  0.568   2.235   -0.642  0.565   4402        2465        -4618       357
O2    0.727   -0.452  0.180   0.849   -0.542  0.279   2639        -2364       1012        317
C3    0.152   0.253   1.172   0.155   0.241   1.215   48          3446        3414        53
O4    0.114   -0.266  2.582   0.117   -0.310  2.479   -1269       -555        -2842       157
C5    -1.241  0.338   0.671   -1.254  0.334   0.620   -1433       2315        -2422       66
O6    -2.195  -0.153  1.214   -2.173  -0.166  1.232   108         -320        415         7
C7    -1.358  1.037   -0.744  -1.392  0.966   -0.720  -1435       -288        -68         34
Si8   -0.801  -0.271  -2.086  -0.824  -0.158  -2.140  -1444       3101        -1740       239
H9    2.782   -1.318  -0.256  2.674   -1.254  -0.215  -2600       1664        2030        235
H10   2.637   0.477   0.498   2.698   0.349   0.555   -1395       -2910       258         151
H11   2.363   -1.021  1.521   2.395   -1.107  1.537   -836        -624        1230        23
H12   0.726   1.401   1.213   0.629   1.228   1.286   -1639       -3092       264         357
H13   -0.784  -0.763  2.609   -0.750  -0.734  2.556   1963        1196        -97         53
H14   -0.761  1.997   -0.899  -0.795  1.877   -0.770  -580        -1416       481         126
H15   -2.481  1.269   -0.989  -2.440  1.212   -0.879  2062        -443        773         97
H16   -1.046  -1.617  -1.742  -1.088  -1.568  -1.814  -158        -1119       348         -37
H17   0.552   0.093   -2.441  0.595   0.053   -2.465  589         -296        -143        20
H18   -1.665  0.157   -3.429  -1.629  0.222   -3.319  979         -759        1707        87

Sum of the work: 2343 meV. Energy above the relaxed shape: 2574 meV

C=CC(=O)CCN

atom  x (Å)   y (Å)   z (Å)   x0 (Å)  y0 (Å)  z0 (Å)  Fx (meV/Å)  Fy (meV/Å)  Fz (meV/Å)  work (meV)
C1    1.364   2.208   0.784   1.353   2.245   0.806   7927        1664        315         -9
C2    1.777   1.128   0.186   1.777   1.098   0.270   5201        -1151       1152        66
C3    0.930   0.079   -0.065  0.884   0.017   -0.208  -3986       -5704       -5509       662
O4    1.261   -1.015  -0.700  1.373   -1.005  -0.655  181         3581        2814        91
C5    -0.639  0.259   -0.116  -0.615  0.213   -0.143  -960        2242        -574        -55
C6    -1.367  -1.001  -0.577  -1.383  -0.998  -0.634  -833        1407        344         -1
N7    -1.167  -2.071  0.412   -1.198  -2.118  0.285   1131        1866        -142        -52
H8    0.455   2.438   0.834   0.302   2.460   0.933   -7389       1743        772         623
H9    2.129   2.977   1.102   2.053   2.997   1.138   -1126       -920        -360        27
H10   2.906   0.838   0.149   2.833   0.889   0.152   -2104       801         -188        97
H11   -0.996  1.187   -0.903  -0.863  1.095   -0.739  1423        -2346       2106        375
H12   -1.119  0.526   0.862   -0.896  0.433   0.889   742         6           -630        74
H13   -1.069  -1.250  -1.600  -1.077  -1.223  -1.661  -36         -136        158         -7
H14   -2.465  -0.711  -0.578  -2.444  -0.748  -0.654  1177        -509        -84         25
H15   -1.713  -2.753  0.044   -1.838  -2.865  0.053   -3104       -2725       -533        344
H16   -0.331  -2.516  0.111   -0.263  -2.485  0.166   1754        180         363         72

Sum of the work: 2332 meV. Energy above the relaxed shape: 2320 meV

C/C(=C/C(F)(F)F)CF

atom  x (Å)   y (Å)   z (Å)   x0 (Å)  y0 (Å)  z0 (Å)  Fx (meV/Å)  Fy (meV/Å)  Fz (meV/Å)  work (meV)
C1    0.771   -0.236  -1.610  0.662   -0.247  -1.827  -736        -2783       -4719       567
C2    0.265   -0.164  -0.204  0.228   -0.048  -0.409  2748        1177        -1912       213
C3    -1.013  -0.240  -0.049  -1.052  -0.166  -0.052  -4188       490         1953        97
C4    -1.696  0.045   1.248   -1.558  0.016   1.343   7027        -3578       2637        662
F5    -2.930  0.038   1.369   -2.893  0.044   1.358   -2655       135         0           -49
F6    -1.073  0.987   1.878   -1.130  1.159   1.905   -679        3965        190         363
F7    -1.050  -0.979  2.277   -1.176  -0.974  2.165   -2059       -476        -1860       233
C8    1.387   0.297   0.780   1.312   0.338   0.557   3256        8999        -24802      2828
F9    2.465   -0.244  0.294   2.487   -0.316  0.218   3182        -1640       423         78
H10   1.276   0.579   -2.062  1.215   0.622   -2.184  701         1486        694         -32
H11   -0.052  -0.347  -2.633  -0.194  -0.413  -2.475  1622        -118        3575        171
H12   1.537   -1.075  -1.849  1.333   -1.101  -1.899  -1438       1026        873         112
H13   -1.785  -0.260  -0.770  -1.814  -0.403  -0.779  48          -611        -1502       50
H14   1.114   0.108   1.513   1.074   0.080   1.585   -6336       -4760       22023       986
H15   1.479   1.560   0.316   1.504   1.410   0.491   -494        -3311       2429        455

Sum of the work: 6734 meV. Energy above the relaxed shape: 6321 meV

C#CC[C@H](O)/C=C/c1cccs1

atom  x (Å)   y (Å)   z (Å)   x0 (Å)  y0 (Å)  z0 (Å)  Fx (meV/Å)  Fy (meV/Å)  Fz (meV/Å)  work (meV)
C1    -0.702  -2.658  4.321   -0.702  -2.658  4.321   -14         -17         21          0
C2    -0.229  -1.862  3.550   -0.229  -1.862  3.550   20          27          -21         0
C3    0.268   -0.919  2.550   0.268   -0.919  2.550   -3          -6          -6          0
C4    -0.810  -0.634  1.492   -0.810  -0.634  1.492   -39         -85         33          0
O5    -1.202  -1.827  0.847   -1.202  -1.827  0.847   -38         -55         112         0
C6    -0.299  0.332   0.475   -0.299  0.332   0.475   -116        -374        -180        0
C7    -0.212  0.068   -0.832  -0.212  0.068   -0.832  -1191       -3567       -1402       0
C8    0.277   0.980   -1.850  0.277   0.980   -1.850  -111        -331        -138        0
C9    0.379   0.720   -3.193  0.379   0.720   -3.193  20          7           -26         0
C10   0.891   1.814   -3.940  0.891   1.814   -3.940  0           13          26          0
C11   1.170   2.892   -3.151  1.170   2.892   -3.151  1           -3          -33         0
S12   0.813   2.584   -1.504  0.813   2.584   -1.504  6           27          42          0
H13   -1.095  -3.351  5.024   -1.095  -3.351  5.024   3           1           -6          0
H14   0.565   0.014   3.031   0.565   0.014   3.031   1           1           5           0
H15   1.143   -1.334  2.049   1.143   -1.334  2.049   -4          5           2           0
H16   -1.671  -0.187  2.003   -1.671  -0.187  2.003   8           3           -1          0
H17   -1.464  -2.449  1.532   -1.464  -2.449  1.532   8           28          -7          0
H18   0.011   1.296   0.866   0.011   1.296   0.866   18          29          -61         0
H19   -0.634  -1.194  -1.295  -0.536  -0.903  -1.188  1436        4287        1589        779
H20   0.095   -0.230  -3.621  0.095   -0.230  -3.621  -5          17          34          0
H21   1.045   1.801   -5.008  1.045   1.801   -5.008  1           4           -1          0
H22   1.563   3.850   -3.448  1.563   3.850   -3.448  -3          -11         16          0

Sum of the work: 779 meV. Energy above the relaxed shape: 1051 meV